Computed vibrations (isolated molecules, harmonic)

C[Si](C)(C)[C@@H]1CC[C@H]1NC(=O)Nc1ccc2nnsc2c1, C14H20N4OSSi:

Harmonic vibrations (cm^-1): 14, 18, 34, 44, 65, 79, 96, 115, 143, 155, 157, 172, 181, 185, 189, 196, 204, 215, 227, 270, 313, 323, 334, 358, 398, 412, 434, 438, 497, 507, 510, 560, 576, 607, 626, 638, 680, 698, 701, 712, 737, 750, 752, 762, 766, 774, 791, 822, 832, 862, 866, 870, 895, 900, 928, 935, 956, 964, 964, 996, 1040, 1079, 1083, 1110, 1150, 1163, 1210, 1219, 1240, 1248, 1250, 1258, 1264, 1278, 1284, 1285, 1292, 1295, 1305, 1348, 1378, 1390, 1441, 1457, 1462, 1464, 1470, 1475, 1482, 1488, 1505, 1507, 1533, 1562, 1608, 1656, 1761, 3008, 3023, 3023, 3024, 3046, 3058, 3103, 3104, 3104, 3106, 3107, 3114, 3116, 3118, 3129, 3172, 3217, 3259, 3609, 3635
Zero-point energy: 204.9 kcal/mol
Entropy at 298.15 K (vibrations below 60 cm^-1 counted as 60): 655.6 J/(mol K)
Rotational constants (GHz): 0.554, 0.110, 0.098

C[Si](C)(C)[C@@H]1CC[C@@]2(C[C@@H](Cl)c3ncns3)CCC[C@@H]2N1, C15H26ClN3SSi:

Harmonic vibrations (cm^-1): 26, 31, 35, 52, 62, 92, 106, 120, 130, 148, 150, 160, 176, 180, 189, 193, 200, 206, 219, 242, 259, 299, 306, 341, 357, 383, 437, 455, 465, 491, 558, 576, 589, 624, 634, 642, 662, 678, 682, 697, 700, 722, 739, 761, 774, 786, 794, 802, 814, 859, 862, 863, 871, 883, 893, 909, 921, 924, 937, 981, 1010, 1023, 1025, 1054, 1066, 1106, 1123, 1132, 1160, 1179, 1182, 1191, 1213, 1226, 1237, 1246, 1254, 1263, 1270, 1281, 1285, 1287, 1294, 1303, 1316, 1325, 1331, 1338, 1344, 1358, 1372, 1385, 1394, 1414, 1428, 1458, 1460, 1461, 1466, 1469, 1475, 1480, 1483, 1493, 1500, 1506, 1512, 1524, 1535, 2880, 2888, 3020, 3023, 3025, 3026, 3036, 3043, 3056, 3066, 3070, 3078, 3083, 3086, 3097, 3105, 3106, 3107, 3109, 3110, 3111, 3112, 3118, 3122, 3231, 3512
Zero-point energy: 248.9 kcal/mol
Entropy at 298.15 K (vibrations below 60 cm^-1 counted as 60): 663.8 J/(mol K)
Rotational constants (GHz): 0.292, 0.211, 0.147

C[Si](C)(C)[C@@H]1CC[C@@]2(C[C@H](Cl)c3ncns3)CCC[C@@H]2N1, C15H26ClN3SSi:

Harmonic vibrations (cm^-1): 27, 29, 34, 49, 66, 88, 98, 124, 140, 145, 151, 154, 168, 179, 184, 194, 201, 218, 224, 248, 260, 298, 307, 337, 365, 380, 429, 454, 477, 496, 553, 580, 590, 607, 634, 640, 663, 676, 678, 697, 699, 721, 737, 761, 778, 786, 792, 802, 823, 855, 860, 862, 873, 886, 896, 909, 925, 927, 938, 976, 1008, 1025, 1032, 1046, 1053, 1104, 1128, 1135, 1159, 1178, 1180, 1188, 1212, 1217, 1242, 1247, 1256, 1262, 1274, 1280, 1285, 1287, 1294, 1304, 1310, 1324, 1334, 1339, 1344, 1357, 1366, 1388, 1390, 1413, 1429, 1458, 1460, 1461, 1466, 1469, 1477, 1480, 1483, 1494, 1499, 1510, 1512, 1524, 1535, 2883, 2894, 3020, 3023, 3025, 3026, 3027, 3045, 3049, 3054, 3066, 3072, 3084, 3093, 3104, 3105, 3106, 3107, 3109, 3109, 3110, 3114, 3120, 3130, 3232, 3514
Zero-point energy: 248.9 kcal/mol
Entropy at 298.15 K (vibrations below 60 cm^-1 counted as 60): 664.3 J/(mol K)
Rotational constants (GHz): 0.446, 0.138, 0.127

C[Si](C)(C)[C@@H]1CC[C@@]2(C[C@H](Cl)c3ncns3)CCC[C@H]2N1, C15H26ClN3SSi:

Harmonic vibrations (cm^-1): 8, 24, 37, 46, 79, 91, 98, 116, 134, 138, 142, 152, 173, 175, 177, 187, 196, 198, 213, 238, 275, 281, 304, 326, 342, 351, 404, 451, 485, 504, 559, 589, 598, 616, 641, 651, 666, 676, 693, 702, 704, 724, 737, 763, 775, 787, 794, 802, 824, 839, 861, 864, 873, 886, 904, 910, 926, 928, 944, 981, 1004, 1017, 1044, 1061, 1066, 1080, 1104, 1117, 1136, 1159, 1170, 1200, 1213, 1230, 1234, 1249, 1253, 1266, 1273, 1285, 1286, 1293, 1296, 1302, 1319, 1328, 1330, 1335, 1362, 1367, 1374, 1381, 1394, 1403, 1428, 1456, 1458, 1462, 1468, 1471, 1477, 1482, 1487, 1492, 1494, 1502, 1521, 1526, 1536, 2983, 3014, 3018, 3024, 3024, 3027, 3028, 3033, 3048, 3057, 3061, 3068, 3073, 3077, 3100, 3101, 3105, 3105, 3107, 3108, 3110, 3117, 3118, 3122, 3228, 3493
Zero-point energy: 248.9 kcal/mol
Entropy at 298.15 K (vibrations below 60 cm^-1 counted as 60): 667.0 J/(mol K)
Rotational constants (GHz): 0.322, 0.178, 0.151

C[Si](C)(C)[C@@H]1CC[C@@H]2C[C@@]3(Br)C[C@H](CN)CC[C@@]23[C@H]1CO, C17H32BrNOSi:

Harmonic vibrations (cm^-1): 38, 42, 58, 87, 101, 109, 124, 133, 134, 141, 148, 161, 163, 176, 179, 191, 209, 218, 222, 236, 241, 260, 272, 289, 308, 316, 327, 344, 378, 394, 401, 427, 460, 467, 496, 504, 531, 564, 627, 649, 678, 682, 694, 699, 723, 732, 764, 768, 802, 826, 849, 851, 858, 866, 868, 892, 911, 916, 939, 958, 970, 993, 1002, 1005, 1031, 1038, 1048, 1076, 1085, 1096, 1108, 1112, 1127, 1135, 1140, 1154, 1180, 1192, 1198, 1206, 1216, 1231, 1249, 1259, 1267, 1280, 1288, 1290, 1290, 1297, 1306, 1309, 1322, 1336, 1343, 1344, 1355, 1370, 1384, 1389, 1399, 1403, 1405, 1411, 1431, 1432, 1458, 1460, 1462, 1470, 1472, 1474, 1478, 1478, 1492, 1493, 1498, 1510, 1512, 1526, 1664, 2972, 2986, 3016, 3016, 3018, 3025, 3026, 3026, 3029, 3030, 3031, 3032, 3039, 3046, 3058, 3063, 3064, 3068, 3083, 3084, 3092, 3095, 3099, 3103, 3106, 3110, 3117, 3122, 3127, 3509, 3591, 3786
Zero-point energy: 294.4 kcal/mol
Entropy at 298.15 K (vibrations below 60 cm^-1 counted as 60): 682.4 J/(mol K)
Rotational constants (GHz): 0.381, 0.155, 0.140

C[Si](C)(C)[C@@H]1CC[C@@H]2C[C@@]3(Br)C[C@H](CN)CC[C@]23[C@H]1CO, C17H32BrNOSi:

Harmonic vibrations (cm^-1): 38, 40, 54, 59, 82, 98, 121, 147, 155, 159, 170, 172, 182, 193, 199, 205, 207, 209, 212, 238, 243, 266, 270, 281, 287, 306, 333, 366, 375, 396, 419, 433, 449, 474, 512, 527, 541, 579, 608, 631, 676, 690, 694, 698, 702, 739, 763, 789, 805, 811, 832, 851, 854, 858, 862, 881, 893, 912, 933, 936, 952, 969, 994, 1005, 1014, 1023, 1045, 1052, 1065, 1075, 1096, 1101, 1116, 1134, 1138, 1155, 1165, 1177, 1206, 1213, 1219, 1234, 1246, 1251, 1264, 1272, 1277, 1285, 1287, 1289, 1294, 1302, 1306, 1334, 1336, 1342, 1346, 1354, 1363, 1379, 1382, 1385, 1395, 1417, 1431, 1452, 1459, 1459, 1461, 1471, 1472, 1477, 1484, 1488, 1491, 1494, 1512, 1517, 1519, 1526, 1661, 2970, 2975, 2992, 3022, 3023, 3025, 3027, 3035, 3042, 3043, 3045, 3054, 3058, 3067, 3076, 3086, 3090, 3091, 3096, 3100, 3101, 3103, 3106, 3106, 3108, 3110, 3112, 3137, 3150, 3501, 3584, 3837
Zero-point energy: 294.4 kcal/mol
Entropy at 298.15 K (vibrations below 60 cm^-1 counted as 60): 681.4 J/(mol K)
Rotational constants (GHz): 0.346, 0.172, 0.145